Computed vibrations (isolated molecules, harmonic)

C=CN1C[C@H](S(C)(=O)=O)[C@@H]2CCO[C@@]21C(=O)OC, C11H17NO5S:

Harmonic vibrations (cm^-1): 39, 42, 49, 69, 93, 120, 125, 137, 155, 187, 201, 213, 220, 223, 240, 258, 285, 322, 332, 364, 404, 426, 436, 486, 542, 565, 603, 618, 685, 701, 749, 776, 778, 800, 811, 821, 859, 929, 964, 969, 970, 987, 996, 1004, 1018, 1040, 1051, 1062, 1097, 1130, 1142, 1163, 1179, 1185, 1196, 1214, 1222, 1242, 1253, 1275, 1297, 1320, 1324, 1346, 1349, 1353, 1358, 1372, 1387, 1393, 1401, 1462, 1463, 1466, 1482, 1497, 1503, 1507, 1527, 1539, 1680, 1792, 3003, 3032, 3060, 3064, 3067, 3077, 3090, 3138, 3145, 3152, 3154, 3166, 3170, 3176, 3184, 3207, 3265
Zero-point energy: 7.748 eV
Entropy at 298.15 K (vibrations below 60 cm^-1 counted as 60): 573.1 J/(mol K)
Rotational constants (GHz): 0.643, 0.274, 0.255

CC(C)(C)c1ccccc1C(C)(C)C, C14H22:

Harmonic vibrations (cm^-1): 34, 40, 130, 163, 166, 175, 240, 249, 262, 284, 300, 304, 330, 348, 351, 385, 418, 422, 431, 440, 493, 512, 544, 553, 571, 584, 669, 741, 765, 771, 845, 865, 878, 936, 939, 947, 954, 960, 967, 975, 998, 1043, 1043, 1049, 1054, 1085, 1088, 1145, 1155, 1200, 1215, 1237, 1237, 1238, 1272, 1272, 1285, 1328, 1397, 1398, 1399, 1406, 1430, 1439, 1472, 1481, 1487, 1493, 1494, 1502, 1507, 1507, 1513, 1527, 1529, 1537, 1548, 1553, 1619, 1646, 3032, 3032, 3035, 3036, 3041, 3042, 3097, 3097, 3098, 3099, 3112, 3112, 3123, 3124, 3176, 3176, 3182, 3200, 3206, 3231, 3257, 3259
Zero-point energy: 8.898 eV
Entropy at 298.15 K (vibrations below 60 cm^-1 counted as 60): 483.6 J/(mol K)
Rotational constants (GHz): 0.820, 0.682, 0.447

CNc1nc(C(=O)OC)cnc1N(C)C, C9H14N4O2:

Harmonic vibrations (cm^-1): 33, 65, 86, 110, 123, 134, 156, 164, 168, 223, 229, 238, 260, 275, 303, 337, 379, 410, 412, 462, 532, 540, 589, 612, 630, 658, 775, 793, 812, 826, 934, 957, 977, 1033, 1078, 1090, 1124, 1139, 1158, 1182, 1184, 1185, 1201, 1220, 1235, 1246, 1310, 1342, 1378, 1432, 1447, 1450, 1474, 1479, 1486, 1489, 1491, 1496, 1506, 1507, 1512, 1516, 1533, 1549, 1598, 1627, 1771, 2996, 3018, 3033, 3064, 3093, 3101, 3115, 3144, 3149, 3153, 3153, 3179, 3223, 3595
Zero-point energy: 6.489 eV
Entropy at 298.15 K (vibrations below 60 cm^-1 counted as 60): 517.0 J/(mol K)
Rotational constants (GHz): 1.123, 0.360, 0.284

c1cn(CCCc2cc3c(s2)CCCC3)cn1, C14H18N2S:

Harmonic vibrations (cm^-1): 21, 26, 42, 68, 79, 101, 155, 188, 206, 267, 286, 304, 343, 361, 367, 421, 456, 472, 524, 578, 585, 626, 636, 672, 676, 686, 720, 744, 812, 824, 832, 855, 864, 868, 884, 903, 916, 924, 972, 984, 1036, 1051, 1054, 1089, 1094, 1100, 1106, 1137, 1139, 1158, 1168, 1176, 1203, 1213, 1250, 1260, 1273, 1293, 1302, 1324, 1331, 1362, 1372, 1376, 1384, 1388, 1391, 1401, 1434, 1437, 1482, 1484, 1488, 1492, 1494, 1496, 1505, 1538, 1544, 1547, 1620, 3020, 3022, 3027, 3034, 3037, 3041, 3064, 3067, 3073, 3080, 3087, 3090, 3090, 3117, 3191, 3248, 3256, 3279
Zero-point energy: 8.125 eV
Entropy at 298.15 K (vibrations below 60 cm^-1 counted as 60): 522.8 J/(mol K)
Rotational constants (GHz): 0.894, 0.229, 0.197

C[C@H](c1nccnn1)c1ncccc1Cn1cccc1/C=N\O, C16H16N6O:

Harmonic vibrations (cm^-1): 20, 26, 34, 49, 61, 66, 90, 121, 152, 169, 187, 213, 220, 230, 247, 279, 299, 313, 372, 388, 417, 432, 444, 450, 491, 549, 565, 576, 599, 616, 630, 647, 671, 681, 735, 746, 768, 782, 806, 820, 824, 846, 854, 862, 884, 893, 908, 920, 948, 961, 994, 1001, 1008, 1014, 1036, 1043, 1061, 1080, 1086, 1103, 1105, 1108, 1126, 1160, 1177, 1184, 1234, 1247, 1261, 1281, 1293, 1303, 1330, 1337, 1356, 1360, 1379, 1392, 1399, 1415, 1444, 1452, 1462, 1473, 1490, 1495, 1501, 1506, 1526, 1568, 1572, 1595, 1620, 1636, 1687, 3053, 3054, 3081, 3116, 3125, 3167, 3171, 3174, 3179, 3183, 3211, 3211, 3247, 3265, 3300, 3842
Zero-point energy: 8.378 eV
Entropy at 298.15 K (vibrations below 60 cm^-1 counted as 60): 604.9 J/(mol K)
Rotational constants (GHz): 0.389, 0.198, 0.160

CC(C)(C)COCBr, C6H13BrO:

Harmonic vibrations (cm^-1): 27, 66, 131, 174, 212, 264, 267, 287, 334, 337, 372, 410, 431, 526, 598, 778, 920, 948, 956, 960, 966, 970, 1012, 1068, 1087, 1175, 1240, 1256, 1289, 1312, 1316, 1330, 1402, 1404, 1414, 1439, 1486, 1492, 1495, 1500, 1505, 1513, 1520, 1529, 2992, 3026, 3029, 3034, 3053, 3073, 3099, 3102, 3105, 3110, 3123, 3127, 3190
Zero-point energy: 5.008 eV
Entropy at 298.15 K (vibrations below 60 cm^-1 counted as 60): 420.5 J/(mol K)
Rotational constants (GHz): 3.115, 0.534, 0.512